Tautomeric equilibria, calculated (gas phase, 298.15 K, ±0.3 to 0.6 kcal/mol)

| tautomer A | tautomer B | ΔH (A to B) (kcal/mol) | ΔG (A to B) (kcal/mol) | B at equilibrium (%) |
| --- | --- | --- | --- | --- |
| NC(=O)c1ccccc1O | N=C(O)C1=CC=CCC1=O | 33.4 | 32.9 | <1 |
| NC(=O)c1ccccc1O | N=C(O)c1ccccc1O | 12.8 | 13.3 | <1 |
| NC(=O)c1ccccc1O | N=C(O)C1C=CC=CC1=O | 37.2 | 37.0 | <1 |
| CC(=O)COC(=O)c1cccc(Cl)c1 | CC(O)=COC(=O)c1cccc(Cl)c1 | 8.9 | 8.9 | <1 |
| CC(=O)COC(=O)c1cccc(Cl)c1 | C=C(O)COC(=O)c1cccc(Cl)c1 | 9.6 | 10.5 | <1 |
| O=[N+]([O-])C1CC(C2CC2)CO1 | [O-][N+](O)=C1CC(C2CC2)CO1 | 15.1 | 14.9 | <1 |
| O=[N+]([O-])C1CC(C2CC2)CO1 | [O-][NH+](O)C1=CC(C2CC2)CO1 | 37.9 | 37.2 | <1 |
| O=C(CC1CO1)Oc1ccccc1 | OC(=CC1CO1)Oc1ccccc1 | 18.8 | 19.2 | <1 |
| NC(=O)C1CCCC(O)N1 | NC(O)=C1CCCC(O)N1 | 23.9 | 23.7 | <1 |
| NC(=O)C1CCCC(O)N1 | N=C(O)C1CCCC(O)N1 | 12.0 | 12.3 | <1 |
| O=C1OCC1Br | OC1=C(Br)CO1 | 32.1 | 31.5 | <1 |